Isomers, calculated (isolated molecules, 298.15 K, machine-learned potential, ±0.3 kcal/mol)

C20H32O2:

isomer: relative enthalpy (kcal/mol)
- O=C(O[C@H]1CC[C@H]2CC[C@@H]2C1)[C@H]1CC[C@@H]2CCCCCC[C@H]21: 0.0
- O=C(O[C@H]1CC[C@H]2CC[C@@H]2C1)[C@@H]1CC[C@H]2CCCCCC[C@@H]21: 0.8
- O=C(O[C@H]1CC[C@@H]2CC[C@H]2C1)[C@@H]1CC[C@H]2CCCCCC[C@H]21: 1.3
- O=C(O[C@H]1CC[C@@H]2CC[C@H]2C1)[C@@H]1CC[C@H]2CCCCCC[C@@H]21: 2.0

C12H18BrN3OS2:

- Br[C@H]1CC[C@H]2NCC[C@H](Sc3ncns3)O[C@@H]2CC1: 0.0
- Br[C@H]1CC[C@H]2NCC[C@@H](Sc3ncns3)O[C@H]2CC1: 0.1
- Br[C@H]1CC[C@H]2NCC[C@H](Sc3ncns3)O[C@H]2CC1: 0.7
- Br[C@H]1CC[C@H]2NCC[C@@H](Sc3ncns3)O[C@@H]2CC1: 2.4

C15H19F:

- C=CC[C@@H]1CC[C@@H](c2ccc(F)cc2)CC1: 0.0
- C=CC[C@@H]1CC[C@H](c2ccc(F)cc2)CC1: 3.4

C11H14ClF3N3O3P:

- C[C@H]1[C@H](P(C)C)OC[C@]1(OC(F)(F)F)C(=O)c1nc(Cl)n[nH]1: 0.0
- C[C@H]1[C@H](P(C)C)OC[C@@]1(OC(F)(F)F)C(=O)c1nc(Cl)n[nH]1: 1.1
- C[C@H]1[C@@H](P(C)C)OC[C@@]1(OC(F)(F)F)C(=O)c1nc(Cl)n[nH]1: 3.0
- C[C@H]1[C@@H](P(C)C)OC[C@]1(OC(F)(F)F)C(=O)c1nc(Cl)n[nH]1: 3.9